Tautomeric equilibria, computed (gas phase, 298.15 K, ±0.018 eV)

tautomer A	tautomer B	ΔH (A to B) (eV)	ΔG (A to B) (eV)
CC(=O)CC(=O)NCCl	CC(O)=CC(O)=NCCl	0.507	0.570
CC(=O)CC(=O)NCCl	C=C(O)CC(=O)NCCl	0.480	0.520
CC(=O)CC(=O)NCCl	CC(=O)CC(O)=NCCl	0.600	0.615
CC(=O)CC(=O)NCCl	C=C(O)C=C(O)NCCl	1.168	1.211
CC(=O)CC(=O)NCN	CC(=O)CC(O)=NCN	0.590	0.596
CC(=O)CC(=O)NCN	CC(O)=CC(O)=NCN	0.447	0.519
CC(=O)CC(=O)NCN	C=C(O)CC(=O)NCN	0.449	0.483
CC(=O)CC(=O)NCN	CC(O)=CC(=O)NCN	-0.061	-0.026